## Geometry (computed, isolated molecules, Å, at the energy minimum)

26
C10H11ClO3S
H -1.0552 -0.8039 0.7032
H -0.6961 -0.4242 -2.4704
H -1.0248 -2.5783 0.8181
C -1.7265 -0.4453 -2.1267
H 0.2470 -3.2861 -1.3567
O 1.0158 -2.8728 -0.9354
C 1.2306 0.5426 0.5399
C 0.6114 -1.7364 -0.3090
C 0.4702 1.8121 2.4664
C 1.5633 1.7488 -0.0859
S -1.9816 -1.8916 -1.1517
H 1.5939 3.8970 0.0421
Cl 0.4967 4.5093 2.5853
C -0.8059 -1.7210 0.1777
H 1.9964 1.7282 -1.0772
O -3.2984 -1.8504 -0.5965
C 1.4787 -0.7238 -0.1661
C 0.7032 0.5970 1.8334
O -1.5709 -3.0357 -1.9294
H -1.9637 0.4285 -1.5259
C 0.7843 2.9916 1.8070
H -2.4121 -0.5295 -2.9665
C 1.3414 2.9699 0.5347
H 0.0636 1.8460 3.4662
H 0.4947 -0.3217 2.3646
H 2.4439 -0.8505 -0.6413
SMILES: CS(=O)(=O)C/C(O)=C\c1ccc(Cl)cc1

26
C10H12O3S
C -1.6721 -3.4779 0.5867
H -2.6352 -1.6061 0.1968
H -1.6836 0.4846 0.2767
C -1.7049 -2.0972 0.4525
H -1.1361 2.6621 0.1308
H 0.1861 3.1191 1.2279
H 1.5970 -3.8435 1.3743
H 2.1138 1.5425 0.4975
O 1.5672 0.8030 0.8073
H 1.0461 2.8218 -3.1966
C 0.6396 -1.9737 0.9785
O 0.3979 4.6523 -1.1028
H 0.6981 1.3458 -2.2463
C -0.5539 -1.3198 0.6409
H -0.4493 -5.1899 1.0245
C -0.0806 2.5243 0.3501
C 0.2672 1.0775 0.5333
C 0.6680 -3.3563 1.1129
H 1.5376 -1.3995 1.1364
C -0.4811 -4.1151 0.9174
H -0.6132 2.5188 -2.6091
H -2.5738 -4.0542 0.4345
C -0.6808 0.1266 0.4711
O 2.2456 3.0566 -0.6464
C 0.4450 2.3916 -2.3990
S 0.8557 3.3065 -0.9495
SMILES: CS(=O)(=O)C/C(O)=C/c1ccccc1

26
C10H12O3S
H -0.0677 -1.9253 -1.6634
C -1.2484 0.7411 -1.2313
H -1.3840 0.5887 -0.1646
O -3.3696 -0.7364 -1.6268
H -1.2843 -2.1038 -0.3556
C 1.1279 0.5853 0.6978
H -1.8522 1.5906 -1.5579
H 2.4538 -1.4441 3.0833
H -0.2600 0.7614 -3.4545
C 0.3113 1.3605 1.5267
H -0.2561 2.1774 1.1008
H -1.5413 -2.9056 -1.9329
C 1.9077 -0.4170 1.2853
C 0.1926 0.9044 -1.6091
H 0.9626 -0.0873 4.5235
C 1.0095 0.1004 3.4605
H -0.3896 1.7267 3.5184
H 2.2114 0.8672 -1.1894
C -1.1224 -2.0383 -1.4280
S -2.0072 -0.6470 -2.0526
C 1.2208 0.8050 -0.7551
H 2.5614 -1.0106 0.6592
C 1.8472 -0.6608 2.6512
O 0.4379 1.1705 -2.9210
C 0.2465 1.1151 2.8943
O -1.7080 -0.5182 -3.4588
SMILES: CS(=O)(=O)C/C(O)=C\c1ccccc1